Calculated enthalpies of homolysis (gas phase, 298.15 K, ±1.9 kJ/mol)

CC(=O)NCC(=N)O

bond: radicals formed, enthalpy of homolysis (kJ/mol)
- N-H: CC(=O)[N]CC(=N)O + [H] (hydrogen atom), 460.6
- C-O: CC(=O)NC[C]=N + [OH] (hydroxyl radical), 458.7
- O-H: CC(=O)NCC(=N)[O] + [H] (hydrogen atom), 430.1
- N-H: CC(=O)NCC(=[N])O + [H] (hydrogen atom), 417.7
- C-H: [CH2]C(=O)NCC(=N)O + [H] (hydrogen atom), 412.6
- C-N: C[C]=O (acetyl radical) + [NH]CC(=N)O, 405.9
- C-C: [CH3] (methyl radical) + N=C(O)CN[C]=O, 381.0
- C-N: CC([NH])=O + [CH2]C(=N)O, 379.1
- C-C: [CH2]NC(C)=O + N=[C]O, 378.5
- C-H: CC(=O)N[CH]C(=N)O + [H] (hydrogen atom), 357.9

CC(=O)NCC(=N)[SiH3]

- N-H: CC(=O)[N]CC(=N)[SiH3] + [H] (hydrogen atom), 459.0
- C-H: [CH2]C(=O)NCC(=N)[SiH3] + [H] (hydrogen atom), 411.9
- C-N: C[C]=O (acetyl radical) + [NH]CC(=N)[SiH3], 409.4
- Si-H: CC(=O)NCC(=N)[SiH2] + [H] (hydrogen atom), 377.6
- C-C: [CH3] (methyl radical) + N=C([SiH3])CN[C]=O, 371.5
- C-N: CC([NH])=O + [CH2]C(=N)[SiH3], 366.7
- N-H: CC(=O)NCC(=[N])[SiH3] + [H] (hydrogen atom), 366.3
- C-Si: CC(=O)NC[C]=N + [SiH3], 338.7
- C-H: CC(=O)N[CH]C(=N)[SiH3] + [H] (hydrogen atom), 330.6
- C-C: [CH2]NC(C)=O + N=[C][SiH3], 321.4

CC(=O)NCC=N

- N-H: CC(=O)[N]CC=N + [H] (hydrogen atom), 465.8
- C-H: [CH2]C(=O)NCC=N + [H] (hydrogen atom), 411.9
- C-H: CC(=O)NC[C]=N + [H] (hydrogen atom), 410.2
- C-N: C[C]=O (acetyl radical) + [NH]CC=N, 409.5
- N-H: CC(=O)NCC=[N] + [H] (hydrogen atom), 388.1
- C-C: [CH3] (methyl radical) + N=CCN[C]=O, 372.0
- C-N: CC([NH])=O + [CH2]C=N, 364.8
- C-C: [CH2]NC(C)=O + [CH]=N, 354.6
- C-H: CC(=O)N[CH]C=N + [H] (hydrogen atom), 333.3

CC(=O)OC(=N)C[SiH3]

- N-H: CC(=O)OC(=[N])C[SiH3] + [H] (hydrogen atom), 413.2
- C-H: [CH2]C(=O)OC(=N)C[SiH3] + [H] (hydrogen atom), 411.8
- C-C: [CH3] (methyl radical) + N=C(C[SiH3])O[C]=O, 390.8
- Si-H: CC(=O)OC(=N)C[SiH2] + [H] (hydrogen atom), 387.4
- C-C: CC(=O)O[C]=N + [CH2][SiH3], 386.9
- C-H: CC(=O)OC(=N)[CH][SiH3] + [H] (hydrogen atom), 386.3
- C-O: CC([O])=O + N=[C]C[SiH3], 380.0
- C-O: C[C]=O (acetyl radical) + N=C([O])C[SiH3], 350.4
- C-Si: [CH2]C(=N)OC(C)=O + [SiH3], 335.3

CC(=O)OCC(=N)O

- C-O: CC(=O)OC[C]=N + [OH] (hydroxyl radical), 453.3
- O-H: CC(=O)OCC(=N)[O] + [H] (hydrogen atom), 424.1
- N-H: CC(=O)OCC(=[N])O + [H] (hydrogen atom), 421.5
- C-O: C[C]=O (acetyl radical) + N=C(O)C[O], 414.5
- C-H: [CH2]C(=O)OCC(=N)O + [H] (hydrogen atom), 413.5
- C-C: [CH3] (methyl radical) + N=C(O)CO[C]=O, 399.9
- C-C: [CH2]OC(C)=O + N=[C]O, 391.1
- C-H: CC(=O)O[CH]C(=N)O + [H] (hydrogen atom), 381.7
- C-O: CC([O])=O + [CH2]C(=N)O, 338.3

CC(=O)OCC(=N)c1ccc(Cl)cc1

- C-H: CC(=O)OCC(=N)c1c[c]c(Cl)cc1 + [H] (hydrogen atom), 478.5
- C-H: CC(=O)OCC(=N)c1[c]cc(Cl)cc1 + [H] (hydrogen atom), 467.3
- C-C: CC(=O)OC[C]=N + Clc1cc[c]cc1, 436.8
- C-O: C[C]=O (acetyl radical) + N=C(C[O])c1ccc(Cl)cc1, 416.3
- C-H: [CH2]C(=O)OCC(=N)c1ccc(Cl)cc1 + [H] (hydrogen atom), 412.4
- C-Cl: CC(=O)OCC(=N)c1cc[c]cc1 + [Cl] (chlorine atom), 406.3
- C-C: [CH3] (methyl radical) + N=C(CO[C]=O)c1ccc(Cl)cc1, 399.8
- N-H: CC(=O)OCC(=[N])c1ccc(Cl)cc1 + [H] (hydrogen atom), 390.8
- C-H: CC(=O)O[CH]C(=N)c1ccc(Cl)cc1 + [H] (hydrogen atom), 369.3
- C-C: [CH2]OC(C)=O + N=[C]c1ccc(Cl)cc1, 364.4
- C-O: CC([O])=O + [CH2]C(=N)c1ccc(Cl)cc1, 331.6

CC(=O)OCC=N

- C-O: C[C]=O (acetyl radical) + N=CC[O], 416.2
- C-H: [CH2]C(=O)OCC=N + [H] (hydrogen atom), 412.4
- C-H: CC(=O)OC[C]=N + [H] (hydrogen atom), 402.1
- C-C: [CH3] (methyl radical) + N=CCO[C]=O, 398.6
- N-H: CC(=O)OCC=[N] + [H] (hydrogen atom), 379.4
- C-C: [CH2]OC(C)=O + [CH]=N, 364.4
- C-H: CC(=O)O[CH]C=N + [H] (hydrogen atom), 362.0
- C-O: CC([O])=O + [CH2]C=N, 321.2

CC(C)(C)C(=N)CCC(=O)O

- C-O: CC(C)(C)C(=N)CC[C]=O + [OH] (hydroxyl radical), 459.1
- O-H: CC(C)(C)C(=N)CCC([O])=O + [H] (hydrogen atom), 457.8
- C-H: [CH2]C(C)(C)C(=N)CCC(=O)O + [H] (hydrogen atom), 426.8
- C-C: [CH2]CC(=N)C(C)(C)C + O=[C]O, 398.6
- C-H: CC(C)(C)C(=N)C[CH]C(=O)O + [H] (hydrogen atom), 398.2
- N-H: CC(C)(C)C(=[N])CCC(=O)O + [H] (hydrogen atom), 378.0
- C-H: CC(C)(C)C(=N)[CH]CC(=O)O + [H] (hydrogen atom), 373.0
- C-C: CC(C)(C)[C]=N + [CH2]CC(=O)O, 368.2
- C-C: C[C](C)C (tert-butyl radical) + N=[C]CCC(=O)O, 355.7
- C-C: [CH2]C(=N)C(C)(C)C + [CH2]C(=O)O, 329.8
- C-C: [CH3] (methyl radical) + C[C](C)C(=N)CCC(=O)O, 322.0